Calculated positions (pm) and forces (nN, ±0.014), distorted molecules. Atoms in the order of the SMILES, hydrogens last

CO/C=C\C(=O)CSC

Energy above the relaxed shape: 1046 zJ

C1: at (118.4, -288.5, 6.0); force (-22.875, 3.333, -12.900)
O2: at (77.7, -163.7, 44.6); force (0.325, -0.804, 2.264)
C3: at (174.0, -75.0, 32.3); force (-2.745, 1.375, 0.220)
C4: at (148.2, 53.1, 41.9); force (6.987, 11.023, 2.666)
C5: at (41.5, 143.0, 92.6); force (-5.415, -13.794, -5.761)
O6: at (25.4, 257.4, 95.2); force (1.336, 6.832, 1.497)
C7: at (-85.7, 42.1, 73.6); force (-7.448, 5.307, 9.866)
S8: at (-154.2, 8.9, -86.4); force (-0.893, 3.126, -0.980)
C9: at (-223.5, 192.2, -135.6); force (8.725, -9.130, -8.772)
H10: at (19.7, -360.4, 23.2); force (4.677, 2.685, -0.704)
H11: at (195.0, -327.8, 24.4); force (18.276, -8.093, 7.259)
H12: at (134.1, -280.5, -117.7); force (-1.277, -0.773, 4.175)
H13: at (267.4, -107.6, 2.4); force (2.846, -1.128, -0.864)
H14: at (236.5, 131.9, 37.2); force (-1.315, -3.663, -0.786)
H15: at (-102.1, -33.3, 164.5); force (1.436, 1.193, -4.250)
H16: at (-187.7, 118.6, 135.3); force (4.101, -2.590, -2.865)
H17: at (-143.5, 257.0, -136.5); force (3.890, 1.560, -0.022)
H18: at (-279.9, 233.1, -74.6); force (-9.871, 4.351, 9.373)
H19: at (-254.2, 190.3, -240.3); force (-0.761, -0.811, 0.582)

COC[C@@H]1C(=O)NC(=O)[C@H]1S(C)(=O)=O

Energy above the relaxed shape: 85 zJ

C1: at (-295.0, 175.5, 83.0); force (-1.208, 2.484, -0.143)
O2: at (-174.2, 129.0, 27.9); force (0.000, -0.208, -0.196)
C3: at (-71.6, 116.1, 124.3); force (-1.748, -0.215, 1.369)
C4: at (53.0, 75.8, 55.3); force (1.068, -1.561, -0.421)
C5: at (102.2, 181.7, -40.8); force (-1.899, -8.090, -1.995)
O6: at (120.9, 292.1, -17.9); force (1.629, 8.943, 1.926)
N7: at (116.8, 121.0, -164.6); force (0.050, -1.796, 0.614)
C8: at (85.8, -15.3, -168.3); force (-0.263, 1.842, -4.682)
O9: at (86.7, -80.7, -272.3); force (0.231, 0.743, 2.911)
C10: at (34.7, -50.9, -33.7); force (-0.500, 0.005, 2.074)
S11: at (127.2, -184.1, 37.1); force (2.992, -1.733, 0.874)
C12: at (100.1, -319.0, -70.9); force (-2.406, -2.911, 2.588)
O13: at (269.2, -155.5, 27.1); force (-1.648, 0.717, -0.017)
O14: at (74.4, -214.4, 167.6); force (-0.390, 0.545, -0.919)
H15: at (-280.8, 277.9, 127.5); force (-0.009, -1.313, -0.391)
H16: at (-372.1, 189.8, 2.3); force (1.539, -0.802, 1.097)
H17: at (-334.3, 110.7, 162.1); force (0.170, -0.191, -0.321)
H18: at (-56.5, 208.0, 179.2); force (0.201, 1.047, -0.142)
H19: at (-100.0, 44.0, 202.6); force (0.120, -0.310, -0.576)
H20: at (133.6, 62.7, 129.1); force (-0.385, -0.212, -0.215)
H21: at (148.2, 173.1, -243.5); force (0.294, 0.096, -0.850)
H22: at (-70.7, -82.0, -38.7); force (0.570, 0.194, -0.110)
H23: at (123.1, -297.7, -170.6); force (0.850, 0.920, -2.137)
H24: at (161.0, -404.1, -32.2); force (-0.552, 1.336, -0.331)
H25: at (-7.3, -349.5, -64.3); force (1.289, 0.471, -0.015)

CC#CC[C@@H](O)[C@H](O)C(C)=O

Energy above the relaxed shape: 56 zJ

C1: at (213.5, -251.8, 299.5); force (-1.910, -1.116, 0.509)
C2: at (106.1, -197.4, 214.5); force (1.702, -0.973, 1.258)
C3: at (15.3, -157.4, 147.6); force (-1.507, 0.805, -1.548)
C4: at (-87.7, -101.2, 56.7); force (-0.363, -5.070, 1.747)
C5: at (-34.9, 12.6, -14.2); force (0.296, 6.526, -1.384)
O6: at (80.9, -12.1, -87.9); force (0.592, -0.688, -0.465)
C7: at (-136.1, 68.1, -117.4); force (-1.229, -1.068, 0.794)
O8: at (-191.5, -38.2, -193.7); force (0.830, 1.551, -0.879)
C9: at (-73.2, 172.2, -209.3); force (-0.292, -0.303, 2.327)
C10: at (-5.4, 286.3, -142.5); force (0.834, 2.627, -1.058)
O11: at (-80.9, 159.3, -328.1); force (-0.095, -0.271, -1.681)
H12: at (170.5, -276.7, 399.2); force (0.455, -0.097, -1.134)
H13: at (256.3, -343.4, 253.9); force (-0.127, 1.104, 0.597)
H14: at (286.1, -175.8, 318.5); force (1.169, 0.424, -0.178)
H15: at (-174.1, -78.8, 118.8); force (-0.342, 0.421, -0.453)
H16: at (-115.7, -180.2, -17.5); force (0.103, 1.024, 0.990)
H17: at (-12.4, 98.7, 57.5); force (-0.612, -1.526, -0.858)
H18: at (135.9, -69.2, -34.7); force (0.625, -0.413, 0.233)
H19: at (-217.7, 118.3, -59.8); force (0.674, -0.310, -0.566)
H20: at (-169.9, -11.5, -286.0); force (-0.408, -0.614, 0.944)
H21: at (-55.7, 327.3, -55.5); force (-0.331, -0.665, 0.344)
H22: at (95.9, 258.5, -114.3); force (-0.019, -0.327, 0.144)
H23: at (3.6, 371.6, -212.9); force (-0.049, -1.042, 0.321)